Conformers, computed (isolated molecules, atoms numbered as in the SMILES, hydrogens last, ±0.4 kJ/mol)

CC(C)(C)ON(C(F)F)[C@@H]1CSCC[C@@H]1NO:

conformer	shape	ΔE (kJ/mol)
1	C1-C2-O5-N6 171°; C2-O5-N6-C7 103°; O5-N6-C7-F8 79°; O5-N6-C10-C11 -166°; C14-C15-N16-O17 77°; N6 on C10 equatorial; N16 on C15 axial	0.0
2	C1-C2-O5-N6 60°; C2-O5-N6-C7 124°; O5-N6-C7-F8 -68°; O5-N6-C10-C11 -65°; C14-C15-N16-O17 57°; N6 on C10 equatorial; N16 on C15 axial	1.8
3	C1-C2-O5-N6 -178°; C2-O5-N6-C7 -107°; O5-N6-C7-F8 154°; O5-N6-C10-C11 -51°; C14-C15-N16-O17 -71°; N6 on C10 equatorial; N16 on C15 axial	8.1
4	C1-C2-O5-N6 47°; C2-O5-N6-C7 108°; O5-N6-C7-F8 -77°; O5-N6-C10-C11 71°; C14-C15-N16-O17 142°; N6 on C10 equatorial; N16 on C15 axial; hydrogen bond O17-H···O5 1.88 Å	15.2

CC(C)(C)ON(C(F)F)[C@@H]1CSCC[C@H]1NO:

conformer	shape	ΔE (kJ/mol)
1	C1-C2-O5-N6 63°; C2-O5-N6-C7 -126°; O5-N6-C7-F8 -170°; O5-N6-C10-C11 -151°; C14-C15-N16-O17 61°; N6 on C10 equatorial; N16 on C15 equatorial; hydrogen bond O17-H···O5 2.03 Å	0.0
2	C1-C2-O5-N6 -63°; C2-O5-N6-C7 117°; O5-N6-C7-F8 -170°; O5-N6-C10-C11 -63°; C14-C15-N16-O17 -72°; N6 on C10 equatorial; N16 on C15 equatorial	2.0
3	C1-C2-O5-N6 63°; C2-O5-N6-C7 117°; O5-N6-C7-F8 -173°; O5-N6-C10-C11 -57°; C14-C15-N16-O17 56°; N6 on C10 equatorial; N16 on C15 equatorial	15.2
4	C1-C2-O5-N6 -65°; C2-O5-N6-C7 118°; O5-N6-C7-F8 -70°; O5-N6-C10-C11 116°; C14-C15-N16-O17 67°; N6 on C10 equatorial; N16 on C15 equatorial; hydrogen bond N16-H···O5 2.15 Å	15.7
5	C1-C2-O5-N6 -179°; C2-O5-N6-C7 -117°; O5-N6-C7-F8 -65°; O5-N6-C10-C11 -157°; C14-C15-N16-O17 -78°; N6 on C10 equatorial; N16 on C15 equatorial; hydrogen bond N16-H···O5 2.13 Å	17.7

CC(C)(C)O/N=C(\C#N)n1nnnc1Cl:

conformer	shape	ΔE (kJ/mol)
1	C1-C2-O5-N6 61°; C2-O5-N6-C7 -180°; N6-C7-N10-N11 131°	0.0
2	C1-C2-O5-N6 180°; C2-O5-N6-C7 -180°; N6-C7-N10-N11 -180°	3.9
3	C1-C2-O5-N6 -62°; C2-O5-N6-C7 -180°; N6-C7-N10-N11 0°	12.1

CC(C)(C)O/N=C(/[C@@H]1C[C@@H](O)[C@@H]2SCS[C@H](N)C[C@@H]2S1)S(N)(=O)=O:

conformer	shape	ΔE (kJ/mol)
1	C1-C2-O5-N6 -180°; C2-O5-N6-C7 172°; N6-C7-C8-C9 31°; C9-C10-O11-H38 -169°; S15-C16-N17-H43 -69°; C7 on C8 equatorial; O11 on C10 axial; S13 on C12 axial; C18 on C19 equatorial; hydrogen bond N22-H···O5 2.25 Å	0.0
2	C1-C2-O5-N6 62°; C2-O5-N6-C7 177°; N6-C7-C8-C9 34°; C9-C10-O11-H38 -169°; S15-C16-N17-H43 -69°; C7 on C8 equatorial; O11 on C10 axial; S13 on C12 axial; C18 on C19 equatorial; hydrogen bond N22-H···O5 2.25 Å	0.1
3	C1-C2-O5-N6 -180°; C2-O5-N6-C7 177°; N6-C7-C8-C9 34°; C9-C10-O11-H38 -58°; S15-C16-N17-H43 173°; C7 on C8 equatorial; O11 on C10 axial; S13 on C12 axial; C18 on C19 equatorial; hydrogen bond N22-H···O5 2.26 Å	3.8
4	C1-C2-O5-N6 -63°; C2-O5-N6-C7 177°; N6-C7-C8-C9 33°; C9-C10-O11-H38 -58°; S15-C16-N17-H43 -65°; C7 on C8 equatorial; O11 on C10 axial; S13 on C12 axial; C18 on C19 equatorial	4.6
5	C1-C2-O5-N6 62°; C2-O5-N6-C7 172°; N6-C7-C8-C9 -122°; C9-C10-O11-H38 -170°; S15-C16-N17-H43 -70°; C7 on C8 equatorial; O11 on C10 axial; S13 on C12 axial; C18 on C19 equatorial; hydrogen bond N22-H···O5 2.11 Å	11.1